**Proton affinities (computed, gas phase, 298.15 K, machine-learned potential, ±2 kJ/mol)**

CC(=O)COC(=O)NCCc1ccccc1

ion formed: atom | proton affinity (kJ/mol)
CC(=O)COC(=[OH+])NCCc1ccccc1: O | 914
CC(=O)C[OH+]C(=O)NCCc1ccccc1: O | 813

CS(=O)C=C(c1ccco1)C1CC1

CS(=[OH+])C=C(c1ccco1)C1CC1: O | 938

ON=C(CCl)c1cccs1

O[NH+]=C(CCl)c1cccs1: N | 874
[OH2+]N=C(CCl)c1cccs1: O | 767

O=C=CCCl

[OH+]=C=CCCl: O | 660

C#CCNC(=O)OCC(=O)OC

C#CCNC(=[OH+])OCC(=O)OC: O | 891

C=Cc1cc(C(=O)OC)ccn1

C=Cc1cc(C(=O)OC)cc[nH+]1: N | 937
C=Cc1cc(C(=[OH+])OC)ccn1: O | 821
C=Cc1cc(C(=O)[OH+]C)ccn1: O | 736